Calculated reaction energies (gas phase, 298.15 K, machine-learned potential, ±0.03 eV):

| reaction | ΔH (eV) | ΔG (eV) |
| --- | --- | --- |
| C=CC1CCCN1 + O → CC(O)C1CCCN1 | -0.666 | -0.151 |
| C=CC1CCCN1 + C=CC=C → C1=CCC(C2CCCN2)CC1 | -1.720 | -1.071 |
| C#CC(CS)CCC=C + O → C#CC(CS)CCC(C)O | -0.497 | -0.007 |
| C#CC(CS)CCC=C + Br → C#CC(CS)CCC(C)Br | -0.854 | -0.381 |